# Conformers, calculated (gas phase, atoms numbered as in the SMILES, hydrogens last, ±0.1 kcal/mol)

## CC(C)(C)/C=C/C=C\c1ccc(F)cc1

conformer	shape	energy above the lowest (kcal/mol)
1	C1-C2-C5-C6 -120°; C5-C6-C7-C8 177°; C7-C8-C9-C10 -41°	0.00
2	C1-C2-C5-C6 -120°; C5-C6-C7-C8 -174°; C7-C8-C9-C10 41°	0.00
3	C1-C2-C5-C6 124°; C5-C6-C7-C8 -43°; C7-C8-C9-C10 -43°	3.58
4	C1-C2-C5-C6 122°; C5-C6-C7-C8 -96°; C7-C8-C9-C10 171°	5.51

## CC(C)(C)/C=C\C=C/c1ccc(F)cc1

conformer	shape	energy above the lowest (kcal/mol)
1	C1-C2-C5-C6 174°; C5-C6-C7-C8 -172°; C7-C8-C9-C10 -143°	0.00
2	C1-C2-C5-C6 -3°; C5-C6-C7-C8 -167°; C7-C8-C9-C10 38°	0.45

## CN(C[C@H]1CO1)C(=O)Cc1ccc(Cl)cc1

conformer	shape	energy above the lowest (kcal/mol)
1	C1-N2-C3-C4 -91°; N2-C3-C4-C5 -28°; C1-N2-C7-O8 -178°; N2-C7-C9-C10 -73°; C7-C9-C10-C11 131°	0.00
2	C1-N2-C3-C4 73°; N2-C3-C4-C5 -147°; C1-N2-C7-O8 -167°; N2-C7-C9-C10 -80°; C7-C9-C10-C11 -48°	0.04
3	C1-N2-C3-C4 -75°; N2-C3-C4-C5 -15°; C1-N2-C7-O8 1°; N2-C7-C9-C10 -82°; C7-C9-C10-C11 125°	0.07
4	C1-N2-C3-C4 89°; N2-C3-C4-C5 -144°; C1-N2-C7-O8 -175°; N2-C7-C9-C10 70°; C7-C9-C10-C11 -140°	0.25
5	C1-N2-C3-C4 -70°; N2-C3-C4-C5 97°; C1-N2-C7-O8 -2°; N2-C7-C9-C10 -76°; C7-C9-C10-C11 -50°	0.48

## CCCC(Cl)Cl

conformer	shape	energy above the lowest (kcal/mol)
1	C1-C2-C3-C4 -177°; C2-C3-C4-Cl5 174°	0.00
2	C1-C2-C3-C4 59°; C2-C3-C4-Cl5 60°	0.21
3	C1-C2-C3-C4 -180°; C2-C3-C4-Cl5 61°	0.22
4	C1-C2-C3-C4 64°; C2-C3-C4-Cl5 48°	2.32
5	C1-C2-C3-C4 73°; C2-C3-C4-Cl5 162°	2.51

## CC(C)(S)CF

conformer	shape	energy above the lowest (kcal/mol)
1	C1-C2-S4-H13 -51°; C1-C2-C5-F6 -60°	0.00
2	C1-C2-S4-H13 -62°; C1-C2-C5-F6 61°	1.67

## C#CCOc1cccc([N+](=O)[O-])c1

conformer	shape	energy above the lowest (kcal/mol)
1	C2-C3-O4-C5 -72°; C3-O4-C5-C6 -178°; C8-C9-N10-O11 -1°	0.00
2	C2-C3-O4-C5 -74°; C3-O4-C5-C6 4°; C8-C9-N10-O11 179°	0.55
3	C2-C3-O4-C5 -180°; C3-O4-C5-C6 180°; C8-C9-N10-O11 0°	0.78
4	C2-C3-O4-C5 -180°; C3-O4-C5-C6 -1°; C8-C9-N10-O11 180°	1.53